Conformers, computed (isolated molecules, atoms numbered as in the SMILES, hydrogens last, from a machine-learned potential, ±0.4 kJ/mol)

**CO[C@@H]1C[C@@H](C(=O)Br)S[C@@]1(O)[C@](C)(C#N)NOC=O**

| conformer | shape | relative energy (kJ/mol) |
| --- | --- | --- |
| 1 | C1-O2-C3-C4 -107°; C4-C5-C6-O7 7°; S9-C10-O11-H27 -149°; S9-C10-C12-C13 -64°; C10-C12-N16-O17 175°; hydrogen bond O11-H···O2 1.95 Å; hydrogen bond N16-H···O19 2.04 Å | 0.00 |
| 2 | C1-O2-C3-C4 -88°; C4-C5-C6-O7 -121°; S9-C10-O11-H27 -87°; S9-C10-C12-C13 -65°; C10-C12-N16-O17 173°; hydrogen bond O11-H···O2 1.92 Å | 2.67 |
| 3 | C1-O2-C3-C4 -134°; C4-C5-C6-O7 4°; S9-C10-O11-H27 -71°; S9-C10-C12-C13 -54°; C10-C12-N16-O17 84°; hydrogen bond O11-H···O2 2.08 Å; hydrogen bond N16-H···O19 2.02 Å | 2.95 |
| 4 | C1-O2-C3-C4 -74°; C4-C5-C6-O7 8°; S9-C10-O11-H27 -149°; S9-C10-C12-C13 -178°; C10-C12-N16-O17 180°; hydrogen bond O11-H···O2 2.01 Å; hydrogen bond N16-H···O19 2.05 Å | 6.03 |
| 5 | C1-O2-C3-C4 -78°; C4-C5-C6-O7 7°; S9-C10-O11-H27 68°; S9-C10-C12-C13 -176°; C10-C12-N16-O17 -177°; hydrogen bond N16-H···O19 1.99 Å | 10.68 |

**CO[C@@H]1C[C@@H](C(=O)Br)S[C@]1(O)[C@@](C)(C#N)NOC=O**

| conformer | shape | relative energy (kJ/mol) |
| --- | --- | --- |
| 1 | C1-O2-C3-C4 -80°; C4-C5-C6-O7 7°; S9-C10-O11-H27 -63°; S9-C10-C12-C13 -167°; C10-C12-N16-O17 -74°; hydrogen bond O11-H···O19 1.94 Å | 0.00 |
| 2 | C1-O2-C3-C4 -88°; C4-C5-C6-O7 109°; S9-C10-O11-H27 -43°; S9-C10-C12-C13 -54°; C10-C12-N16-O17 -169°; hydrogen bond N16-H···O19 2.02 Å | 7.92 |
| 3 | C1-O2-C3-C4 -149°; C4-C5-C6-O7 9°; S9-C10-O11-H27 -73°; S9-C10-C12-C13 175°; C10-C12-N16-O17 178°; hydrogen bond N16-H···O19 2.00 Å | 9.46 |
| 4 | C1-O2-C3-C4 33°; C4-C5-C6-O7 110°; S9-C10-O11-H27 -71°; S9-C10-C12-C13 -172°; C10-C12-N16-O17 -78°; hydrogen bond N16-H···O19 2.01 Å | 11.15 |
| 5 | C1-O2-C3-C4 -76°; C4-C5-C6-O7 9°; S9-C10-O11-H27 -73°; S9-C10-C12-C13 171°; C10-C12-N16-O17 177°; hydrogen bond N16-H···O19 2.00 Å | 12.23 |

**CO[C@@H]1C[C@@H](C(=O)Br)S[C@]1(O)[C@](C)(C#N)NOC=O**

| conformer | shape | relative energy (kJ/mol) |
| --- | --- | --- |
| 1 | C1-O2-C3-C4 -87°; C4-C5-C6-O7 5°; S9-C10-O11-H27 -164°; S9-C10-C12-C13 59°; C10-C12-N16-O17 82°; hydrogen bond N16-H···O19 2.01 Å | 0.00 |
| 2 | C1-O2-C3-C4 -89°; C4-C5-C6-O7 115°; S9-C10-O11-H27 -68°; S9-C10-C12-C13 -42°; C10-C12-N16-O17 -80°; hydrogen bond O11-H···O19 1.94 Å | 0.44 |
| 3 | C1-O2-C3-C4 -87°; C4-C5-C6-O7 115°; S9-C10-O11-H27 -86°; S9-C10-C12-C13 -44°; C10-C12-N16-O17 -77°; hydrogen bond N16-H···O19 2.04 Å | 1.69 |
| 4 | C1-O2-C3-C4 -82°; C4-C5-C6-O7 9°; S9-C10-O11-H27 -46°; S9-C10-C12-C13 -168°; C10-C12-N16-O17 -169°; hydrogen bond N16-H···O2 2.06 Å | 4.10 |
| 5 | C1-O2-C3-C4 -88°; C4-C5-C6-O7 85°; S9-C10-O11-H27 51°; S9-C10-C12-C13 55°; C10-C12-N16-O17 -74°; hydrogen bond O11-H···O7 2.22 Å; hydrogen bond N16-H···O2 2.00 Å; hydrogen bond N16-H···O19 2.07 Å | 4.69 |

**CO[C@@H]1C[C@@H](C(=O)N[C@@]2(C(F)(F)F)CO2)CO1**

| conformer | shape | relative energy (kJ/mol) |
| --- | --- | --- |
| 1 | C1-O2-C3-C4 180°; C4-C5-C6-O7 65°; C5-C6-N8-C9 175°; C6-N8-C9-C10 -106°; N8-C9-C10-F11 -61° | 0.00 |
| 2 | C1-O2-C3-C4 180°; C4-C5-C6-O7 80°; C5-C6-N8-C9 172°; C6-N8-C9-C10 -102°; N8-C9-C10-F11 -61° | 0.20 |
| 3 | C1-O2-C3-C4 -176°; C4-C5-C6-O7 12°; C5-C6-N8-C9 -175°; C6-N8-C9-C10 -109°; N8-C9-C10-F11 180° | 2.76 |
| 4 | C1-O2-C3-C4 -177°; C4-C5-C6-O7 -112°; C5-C6-N8-C9 178°; C6-N8-C9-C10 83°; N8-C9-C10-F11 -57°; hydrogen bond N8-H···O17 2.07 Å | 10.10 |
| 5 | C1-O2-C3-C4 179°; C4-C5-C6-O7 28°; C5-C6-N8-C9 11°; C6-N8-C9-C10 84°; N8-C9-C10-F11 60° | 11.64 |